Reaction energies (calculated, gas phase, 298.15 K, machine-learned potential, ±3 kJ/mol)

reaction: heat of reaction (kJ/mol); Gibbs energy of reaction (kJ/mol)
NCCC(=O)OCc1ccccc1 + chlorine (ClCl) = NCCC(=O)OCc1cccc(Cl)c1 + hydrogen chloride (Cl): -122.6; -119.7
NCCC(=O)OCc1ccccc1 + nitric acid (O[N+](=O)[O-]) = NCCC(=O)OCc1ccccc1[N+](=O)[O-] + water (O): -116.2; -107.5
NCCOC(=O)CBr + water (O) = ethanolamine (NCCO) + O=C(O)CBr: 15.9; 9.9
NCCOC(=O)CBr + chlorine (ClCl) = NCCOC(=O)C(Cl)Br + hydrogen chloride (Cl): -97.2; -95.5
NCCOC(=O)CC(N)=O + methane (C) = CC(=O)OCCN + acetamide (CC(N)=O): 16.7; -6.4
NCCOC(=O)CC(N)=O + methane (C) = CCC(N)=O + NCCOC=O: 46.2; 27.6